## Enthalpies of isomers of C12H14O3, computed (gas phase, 298.15 K, machine-learned potential, ±0.011 eV)

isomer,enthalpy above the lowest of these (eV)
O=C1[C@@H](CO)CC[C@@H]1Oc1ccccc1,0.003
O=C1[C@@H](CO)CC[C@H]1Oc1ccccc1,0.000